## Geometry (computed, isolated molecules, Å, at the energy minimum)

47
C12H25N3O3S4
C 0.74 0.02 0.15
H 0.78 2.47 2.74
H 2.15 2.46 -1.59
H 2.02 4.82 -2.31
O 1.08 -4.75 0.66
H 2.33 -0.82 -0.49
H 1.91 2.57 -3.31
S 1.10 -3.53 -0.08
H 0.37 -2.02 2.19
C 0.08 1.62 2.73
H 0.19 5.62 -0.82
H 0.43 4.54 -3.02
C 1.10 4.23 -2.22
H -0.52 -3.52 2.24
C -0.46 -2.65 0.30
H 1.11 4.33 -0.06
H 0.91 -0.38 1.15
C 1.43 2.75 -2.35
C -2.59 -3.79 0.69
H -0.63 1.74 3.55
N -1.51 -3.49 -0.22
N 0.96 -3.86 -1.67
S -3.30 -2.35 1.53
H -2.26 -4.52 1.42
H -0.51 2.12 -3.04
O 2.20 -2.62 0.09
H 1.11 2.06 0.45
H -3.41 -4.24 0.12
C 0.45 4.56 -0.89
S -0.53 -1.06 -0.61
H 0.66 0.72 2.93
H 1.67 -3.41 -2.23
O 1.94 0.06 -0.56
H 0.81 -4.83 -1.85
C 0.21 1.45 0.31
N -0.65 1.50 1.48
H -1.66 -0.68 2.01
C -0.55 1.98 -0.92
C -1.76 -1.73 2.29
H 0.49 0.82 -2.40
C 0.19 1.86 -2.25
H -1.26 2.31 1.38
H -1.84 -1.81 3.37
C -0.53 -2.51 1.82
S -1.13 3.69 -0.67
H -1.84 -3.14 -1.10
H -1.49 1.41 -0.98
SMILES: CN[C@@H]([C@H](O)S[C@@]1(S(N)(=O)=O)CCSCN1)[C@@H]1CCCCS1

38
C10H21BN2O3S
N 0.73 2.26 -1.51
O 1.37 3.43 1.42
H 1.37 3.03 -1.62
C 2.60 1.35 -0.31
H 0.20 0.14 -2.34
C -2.08 -1.33 -1.54
C -0.69 -2.43 -0.12
H -0.66 -3.68 3.61
C -1.05 -3.20 2.72
C 1.09 1.54 -0.27
N 0.33 0.27 -0.26
H -0.95 3.44 -0.82
O -0.62 2.19 1.55
H -0.34 -2.37 -2.24
H 3.09 2.32 -0.29
O -0.02 -2.37 2.22
H 1.63 -1.14 0.66
H -2.53 -1.39 -2.53
H -1.03 1.44 1.10
H -1.33 -3.97 1.99
C 0.41 -0.51 -1.49
S -2.47 -2.75 -0.44
H 2.90 0.83 -1.22
H -1.33 1.89 -1.58
C -0.65 2.74 -1.61
H 1.42 -0.92 -1.64
H -0.77 3.23 -2.57
C -0.59 -1.65 -1.45
H -0.08 -3.34 -0.07
C -0.42 -1.58 1.12
C 0.70 -0.59 0.86
H 2.96 0.79 0.55
B 0.60 2.40 0.98
H -1.93 -2.61 2.97
H 0.95 3.93 2.12
H -1.33 -1.02 1.38
H -2.34 -0.39 -1.06
H 0.85 0.00 1.76
SMILES: CN[C@@](C)(B(O)O)N1C[C@@H]2CS[C@@H]2[C@@H](OC)C1

38
C10H21BN2O3S
H -1.64 -1.22 -0.29
C 2.58 0.58 -2.98
H -2.35 0.09 0.67
H 1.19 -1.70 3.61
H -1.79 -0.33 2.63
O 1.55 2.02 1.45
H 2.72 1.65 -2.84
C -3.04 -0.32 -2.20
H -1.22 1.35 2.45
C 0.42 0.69 -2.02
O 1.21 0.25 -3.11
H 0.51 -1.19 -1.00
C 0.13 -0.11 1.62
C -1.64 -0.13 -0.13
H 0.68 -3.22 2.86
H -3.56 -1.10 -1.64
C -1.02 0.64 -2.48
H -0.50 0.28 3.66
H 0.79 2.18 0.87
H 1.66 0.02 -0.40
C 0.64 -0.13 -0.76
H -0.53 -2.13 3.52
H 3.16 0.87 2.81
N 0.28 -1.58 1.66
C -0.91 0.32 2.65
H 3.05 0.06 -2.14
B 1.45 0.75 1.92
H 1.09 -1.83 1.12
C -2.10 0.58 -1.39
S -1.63 -0.93 -3.21
H 3.07 0.27 -3.89
H 0.66 1.74 -1.79
N -0.31 0.32 0.27
H -1.20 1.44 -3.19
O 2.45 0.23 2.68
H -3.74 0.23 -2.83
C 0.42 -2.17 2.99
H -2.51 1.56 -1.13
SMILES: CN[C@@](C)(B(O)O)N1C[C@@H]2CS[C@@H]2[C@H](OC)C1

30
C8H16N4OS
H -0.47 -0.28 -0.93
C 1.89 0.98 -1.48
C -1.71 -0.72 1.10
H -1.17 3.28 -0.50
H 1.56 -1.69 -1.23
C -0.66 2.38 -0.84
H -0.24 2.60 -1.82
H -0.67 -2.72 -1.00
S -2.51 -1.05 2.60
H 2.80 1.71 0.98
C 0.98 -1.72 -0.30
N 0.00 -2.81 -0.25
O -0.42 -0.41 1.13
C -3.93 -1.26 1.64
H 2.35 1.96 -1.55
H 2.66 0.22 -1.59
N 0.41 2.08 0.11
H 1.68 -1.87 0.52
H 1.74 0.68 1.95
H 1.19 0.88 -2.32
N -2.47 -0.77 0.05
H -4.88 -1.51 2.08
H 2.90 -0.05 0.84
C 0.28 -0.39 -0.14
H -1.42 1.59 -0.96
H 0.46 -3.70 -0.35
C 2.22 0.79 0.98
H 0.01 2.02 1.04
C 1.18 0.86 -0.14
N -3.76 -1.10 0.37
SMILES: CNC(C)(C)[C@@H](CN)Oc1nncs1

45
C15H23BrF3NO2
H 1.87 -1.79 -1.76
C 1.11 0.14 -0.89
C 1.64 -0.76 -1.98
H -1.24 -3.42 3.01
C 1.62 1.57 -0.68
H -3.52 -2.46 3.24
F -1.87 1.06 2.73
H 2.29 -0.27 -2.70
H 2.43 4.13 -1.23
H 3.21 3.71 -2.76
O -1.78 -0.55 0.48
C -0.84 -1.40 -1.62
H 3.92 3.18 -1.25
H 3.04 2.47 0.71
H -0.63 -2.32 4.35
H 0.89 -0.33 0.05
C -1.12 0.02 3.09
C -1.72 -1.30 2.72
H -0.36 -2.07 -0.90
O -2.38 -2.68 0.91
C 0.20 -0.36 -1.98
H -0.41 -2.61 -3.35
H 1.52 2.22 -2.59
N 2.24 2.09 -1.90
F -0.94 0.11 4.42
C -1.28 -2.24 -2.81
C 2.69 1.48 0.41
C -2.00 -1.60 1.28
H -2.30 0.18 -1.33
H 0.00 1.99 0.71
C -1.34 -2.50 3.56
H -1.89 -1.66 -3.50
H -2.92 -1.35 4.58
C 2.97 3.34 -1.76
H -1.87 -3.09 -2.47
C 0.46 2.43 -0.18
H -0.31 2.51 -0.95
C -2.05 -0.79 -0.92
H 3.55 0.90 0.06
C -2.70 -1.92 3.70
H -2.91 -1.46 -0.99
H 0.79 3.43 0.07
H 2.28 0.99 1.30
Br -0.42 0.82 -3.39
F 0.09 0.18 2.53
SMILES: CNC(C)(C)[C@@H]1C[C@@]1(Br)[C@H](C)COC(=O)C1(C(F)(F)F)CC1

42
C17H22N2O
N -0.02 3.11 -1.27
H -1.93 -2.40 3.43
H -0.99 -2.51 -2.20
C 0.44 0.18 0.58
H -0.46 -1.05 4.09
H 1.03 0.17 -1.54
C 1.20 0.60 1.68
H -1.71 -0.32 -2.40
H -2.27 1.36 -0.07
H 2.11 2.53 1.36
C -0.20 -0.69 3.10
C -2.01 -2.18 2.37
H -3.02 -1.84 2.17
C 3.30 2.09 -1.03
H -3.44 -1.14 0.21
C 0.41 2.07 -1.01
C -1.39 -1.14 -0.58
C 2.52 1.09 -0.20
C 1.07 0.80 -0.67
C 2.35 1.46 1.27
C 3.28 1.90 -2.52
H -2.39 1.88 -1.74
C -0.52 -2.19 -1.27
H 2.32 2.22 -2.91
C -2.79 -1.76 -0.40
N -1.49 0.03 -1.47
H 3.25 1.29 1.86
H 1.43 0.51 3.82
C -0.66 -0.69 0.71
H -3.51 0.66 -1.11
H 0.47 -1.80 -1.50
H -2.75 -2.75 0.03
C 0.86 0.19 2.96
H 3.05 0.14 -0.27
C -2.48 1.02 -1.08
H -3.23 -1.84 -1.39
O 3.93 2.98 -0.50
H 3.41 0.85 -2.78
H 4.07 2.50 -2.97
C -0.96 -1.15 2.01
H -1.86 -3.12 1.84
H -0.40 -3.06 -0.63
SMILES: CNC(C)(C)c1c(C)ccc2c1[C@@H](C#N)[C@@H](C(C)=O)C2